**Computed bond strengths of COc1cccc(S(=O)(=O)NCC(C)(C)C)c1 (gas phase, 298.15 K, ±3 kJ/mol)**

bond: radicals formed; bond dissociation enthalpy (kJ/mol)
C-O: methyl radical, [CH3] + CC(C)(C)CNS(=O)(=O)c1cccc([O])c1; 282
C-O: methoxy radical, C[O] + CC(C)(C)CNS(=O)(=O)c1c[c]ccc1; 430
C-S: COc1c[c]ccc1 + CC(C)(C)CN[S](=O)=O; 357
N-S: COc1cccc([S](=O)=O)c1 + CC(C)(C)C[NH]; 311
C-N: COc1cccc(S([NH])(=O)=O)c1 + [CH2]C(C)(C)C; 381
C-C: [CH2]NS(=O)(=O)c1cccc(OC)c1 + tert-butyl radical, C[C](C)C; 349
C-C: COc1cccc(S(=O)(=O)NC[C](C)C)c1 + methyl radical, [CH3]; 368
C-H: [CH2]Oc1cccc(S(=O)(=O)NCC(C)(C)C)c1 + hydrogen atom, [H]; 411
C-H: COc1[c]ccc(S(=O)(=O)NCC(C)(C)C)c1 + hydrogen atom, [H]; 475
C-H: COc1c[c]cc(S(=O)(=O)NCC(C)(C)C)c1 + hydrogen atom, [H]; 473
C-H: COc1cc[c]c(S(=O)(=O)NCC(C)(C)C)c1 + hydrogen atom, [H]; 482
N-H: COc1cccc(S(=O)(=O)[N]CC(C)(C)C)c1 + hydrogen atom, [H]; 422
C-H: COc1cccc(S(=O)(=O)N[CH]C(C)(C)C)c1 + hydrogen atom, [H]; 397
C-H: [CH2]C(C)(C)CNS(=O)(=O)c1cccc(OC)c1 + hydrogen atom, [H]; 426
C-H: COc1[c]c(S(=O)(=O)NCC(C)(C)C)ccc1 + hydrogen atom, [H]; 477